**Enthalpies of homolysis, calculated (gas phase, 298.15 K, ±0.02 eV)**

FC(F)(F)N1CCCN1:

{"bond": "C-F", "radicals_formed": "fluorine atom, [F] + F[C](F)N1CCCN1", "enthalpy_of_homolysis_ev": 5.462}
{"bond": "C-N", "radicals_formed": "F[C](F)F + C1C[N]NC1", "enthalpy_of_homolysis_ev": 3.367}
{"bond": "C-H", "radicals_formed": "FC(F)(F)N1[CH]CCN1 + hydrogen atom, [H]", "enthalpy_of_homolysis_ev": 4.195}
{"bond": "C-H", "radicals_formed": "FC(F)(F)N1C[CH]CN1 + hydrogen atom, [H]", "enthalpy_of_homolysis_ev": 4.268}
{"bond": "C-H", "radicals_formed": "FC(F)(F)N1CC[CH]N1 + hydrogen atom, [H]", "enthalpy_of_homolysis_ev": 4.134}
{"bond": "N-H", "radicals_formed": "FC(F)(F)N1CCC[N]1 + hydrogen atom, [H]", "enthalpy_of_homolysis_ev": 3.489}

FC(F)(F)N1CCNC1:

{"bond": "C-F", "radicals_formed": "fluorine atom, [F] + F[C](F)N1CCNC1", "enthalpy_of_homolysis_ev": 5.424}
{"bond": "C-N", "radicals_formed": "F[C](F)F + C1CNC[N]1", "enthalpy_of_homolysis_ev": 4.063}
{"bond": "C-H", "radicals_formed": "FC(F)(F)N1[CH]CNC1 + hydrogen atom, [H]", "enthalpy_of_homolysis_ev": 4.115}
{"bond": "C-H", "radicals_formed": "FC(F)(F)N1C[CH]NC1 + hydrogen atom, [H]", "enthalpy_of_homolysis_ev": 4.108}
{"bond": "N-H", "radicals_formed": "FC(F)(F)N1CC[N]C1 + hydrogen atom, [H]", "enthalpy_of_homolysis_ev": 4.048}
{"bond": "C-H", "radicals_formed": "FC(F)(F)N1[CH]NCC1 + hydrogen atom, [H]", "enthalpy_of_homolysis_ev": 4.041}

FC(F)(F)N1CCOC1:

{"bond": "C-F", "radicals_formed": "fluorine atom, [F] + F[C](F)N1CCOC1", "enthalpy_of_homolysis_ev": 5.414}
{"bond": "C-N", "radicals_formed": "F[C](F)F + C1COC[N]1", "enthalpy_of_homolysis_ev": 3.971}
{"bond": "C-H", "radicals_formed": "FC(F)(F)N1[CH]COC1 + hydrogen atom, [H]", "enthalpy_of_homolysis_ev": 4.171}
{"bond": "C-H", "radicals_formed": "FC(F)(F)N1C[CH]OC1 + hydrogen atom, [H]", "enthalpy_of_homolysis_ev": 4.124}
{"bond": "C-H", "radicals_formed": "FC(F)(F)N1[CH]OCC1 + hydrogen atom, [H]", "enthalpy_of_homolysis_ev": 4.081}

FC(F)(F)OC#Cc1c(C#Cc2csnn2)ncc2nocc12:

{"bond": "C-F", "radicals_formed": "fluorine atom, [F] + F[C](F)OC#Cc1c(C#Cc2csnn2)ncc2nocc12", "enthalpy_of_homolysis_ev": 5.528}
{"bond": "C-O", "radicals_formed": "F[C](F)F + [O]C#Cc1c(C#Cc2csnn2)ncc2nocc12", "enthalpy_of_homolysis_ev": 2.246}
{"bond": "C-O", "radicals_formed": "[O]C(F)(F)F + [C]#Cc1c(C#Cc2csnn2)ncc2nocc12", "enthalpy_of_homolysis_ev": 4.889}
{"bond": "C-C", "radicals_formed": "[C]#COC(F)(F)F + C(#Cc1csnn1)c1[c]c2conc2cn1", "enthalpy_of_homolysis_ev": 6.061}
{"bond": "C-C", "radicals_formed": "FC(F)(F)OC#Cc1[c]ncc2nocc12 + [C]#Cc1csnn1", "enthalpy_of_homolysis_ev": 5.991}
{"bond": "C-C", "radicals_formed": "[C]#Cc1ncc2nocc2c1C#COC(F)(F)F + [c]1csnn1", "enthalpy_of_homolysis_ev": 6.144}
{"bond": "C-H", "radicals_formed": "FC(F)(F)OC#Cc1c(C#Cc2[c]snn2)ncc2nocc12 + hydrogen atom, [H]", "enthalpy_of_homolysis_ev": 5.196}
{"bond": "C-H", "radicals_formed": "FC(F)(F)OC#Cc1c(C#Cc2csnn2)n[c]c2nocc12 + hydrogen atom, [H]", "enthalpy_of_homolysis_ev": 4.641}
{"bond": "C-H", "radicals_formed": "FC(F)(F)OC#Cc1c(C#Cc2csnn2)ncc2no[c]c12 + hydrogen atom, [H]", "enthalpy_of_homolysis_ev": 5.211}

FC(F)(F)OC#Cc1cccs1:

{"bond": "C-F", "radicals_formed": "fluorine atom, [F] + F[C](F)OC#Cc1cccs1", "enthalpy_of_homolysis_ev": 5.550}
{"bond": "C-O", "radicals_formed": "F[C](F)F + [O]C#Cc1cccs1", "enthalpy_of_homolysis_ev": 2.264}
{"bond": "C-O", "radicals_formed": "[O]C(F)(F)F + [C]#Cc1cccs1", "enthalpy_of_homolysis_ev": 4.819}
{"bond": "C-C", "radicals_formed": "[C]#COC(F)(F)F + [c]1cccs1", "enthalpy_of_homolysis_ev": 6.150}
{"bond": "C-H", "radicals_formed": "FC(F)(F)OC#Cc1[c]ccs1 + hydrogen atom, [H]", "enthalpy_of_homolysis_ev": 5.057}
{"bond": "C-H", "radicals_formed": "FC(F)(F)OC#Cc1c[c]cs1 + hydrogen atom, [H]", "enthalpy_of_homolysis_ev": 5.023}
{"bond": "C-H", "radicals_formed": "FC(F)(F)OC#Cc1cc[c]s1 + hydrogen atom, [H]", "enthalpy_of_homolysis_ev": 5.098}

FC(F)(F)OC#Cc1cnn(CCl)n1:

{"bond": "C-F", "radicals_formed": "fluorine atom, [F] + F[C](F)OC#Cc1cnn(CCl)n1", "enthalpy_of_homolysis_ev": 5.548}
{"bond": "C-O", "radicals_formed": "F[C](F)F + [O]C#Cc1cnn(CCl)n1", "enthalpy_of_homolysis_ev": 2.469}
{"bond": "C-O", "radicals_formed": "[O]C(F)(F)F + [C]#Cc1cnn(CCl)n1", "enthalpy_of_homolysis_ev": 5.060}
{"bond": "C-C", "radicals_formed": "[C]#COC(F)(F)F + ClCn1n[c]cn1", "enthalpy_of_homolysis_ev": 6.181}
{"bond": "C-N", "radicals_formed": "FC(F)(F)OC#CC1=N[N]N=C1 + [CH2]Cl", "enthalpy_of_homolysis_ev": 3.896}
{"bond": "C-Cl", "radicals_formed": "[CH2]n1ncc(C#COC(F)(F)F)n1 + chlorine atom, [Cl]", "enthalpy_of_homolysis_ev": 3.254}
{"bond": "C-H", "radicals_formed": "FC(F)(F)OC#Cc1[c]nn(CCl)n1 + hydrogen atom, [H]", "enthalpy_of_homolysis_ev": 5.232}
{"bond": "C-H", "radicals_formed": "FC(F)(F)OC#Cc1cnn([CH]Cl)n1 + hydrogen atom, [H]", "enthalpy_of_homolysis_ev": 4.120}

FC(F)(F)OC(CCc1nnsn1)C1CCN1:

{"bond": "C-F", "radicals_formed": "fluorine atom, [F] + F[C](F)OC(CCc1nnsn1)C1CCN1", "enthalpy_of_homolysis_ev": 5.558}
{"bond": "C-O", "radicals_formed": "F[C](F)F + [O]C(CCc1nnsn1)C1CCN1", "enthalpy_of_homolysis_ev": 4.587}
{"bond": "C-O", "radicals_formed": "[O]C(F)(F)F + [CH](CCc1nnsn1)C1CCN1", "enthalpy_of_homolysis_ev": 4.350}
{"bond": "C-C", "radicals_formed": "FC(F)(F)O[CH]C1CCN1 + [CH2]Cc1nnsn1", "enthalpy_of_homolysis_ev": 3.989}
{"bond": "C-C", "radicals_formed": "[CH2]C(OC(F)(F)F)C1CCN1 + [CH2]c1nnsn1", "enthalpy_of_homolysis_ev": 3.584}
{"bond": "C-C", "radicals_formed": "[CH2]CC(OC(F)(F)F)C1CCN1 + [c]1nnsn1", "enthalpy_of_homolysis_ev": 4.810}
{"bond": "C-C", "radicals_formed": "FC(F)(F)O[CH]CCc1nnsn1 + [CH]1CCN1", "enthalpy_of_homolysis_ev": 3.849}
{"bond": "C-H", "radicals_formed": "FC(F)(F)O[C](CCc1nnsn1)C1CCN1 + hydrogen atom, [H]", "enthalpy_of_homolysis_ev": 4.296}
{"bond": "C-H", "radicals_formed": "FC(F)(F)OC([CH]Cc1nnsn1)C1CCN1 + hydrogen atom, [H]", "enthalpy_of_homolysis_ev": 4.356}
{"bond": "C-H", "radicals_formed": "FC(F)(F)OC(C[CH]c1nnsn1)C1CCN1 + hydrogen atom, [H]", "enthalpy_of_homolysis_ev": 3.975}
{"bond": "C-H", "radicals_formed": "FC(F)(F)OC(CCc1nnsn1)[C]1CCN1 + hydrogen atom, [H]", "enthalpy_of_homolysis_ev": 4.032}
{"bond": "C-H", "radicals_formed": "FC(F)(F)OC(CCc1nnsn1)C1[CH]CN1 + hydrogen atom, [H]", "enthalpy_of_homolysis_ev": 4.440}
{"bond": "C-H", "radicals_formed": "FC(F)(F)OC(CCc1nnsn1)C1C[CH]N1 + hydrogen atom, [H]", "enthalpy_of_homolysis_ev": 4.108}
{"bond": "N-H", "radicals_formed": "FC(F)(F)OC(CCc1nnsn1)C1CC[N]1 + hydrogen atom, [H]", "enthalpy_of_homolysis_ev": 4.146}

FC(F)(F)OC1(C(F)(F)F)CCC2SCOC21:

{"bond": "C-F", "radicals_formed": "fluorine atom, [F] + F[C](F)OC1(C(F)(F)F)CCC2SCOC21", "enthalpy_of_homolysis_ev": 5.410}
{"bond": "C-O", "radicals_formed": "F[C](F)F + [O]C1(C(F)(F)F)CCC2SCOC21", "enthalpy_of_homolysis_ev": 4.182}
{"bond": "C-O", "radicals_formed": "[O]C(F)(F)F + FC(F)(F)[C]1CCC2SCOC12", "enthalpy_of_homolysis_ev": 3.906}
{"bond": "C-C", "radicals_formed": "FC(F)(F)O[C]1CCC2SCOC12 + F[C](F)F", "enthalpy_of_homolysis_ev": 3.862}
{"bond": "C-F", "radicals_formed": "F[C](F)C1(OC(F)(F)F)CCC2SCOC21 + fluorine atom, [F]", "enthalpy_of_homolysis_ev": 5.338}
{"bond": "C-H", "radicals_formed": "FC(F)(F)OC1(C(F)(F)F)[CH]CC2SCOC21 + hydrogen atom, [H]", "enthalpy_of_homolysis_ev": 4.299}
{"bond": "C-H", "radicals_formed": "FC(F)(F)OC1(C(F)(F)F)C[CH]C2SCOC21 + hydrogen atom, [H]", "enthalpy_of_homolysis_ev": 4.244}
{"bond": "C-H", "radicals_formed": "FC(F)(F)OC1(C(F)(F)F)CC[C]2SCOC21 + hydrogen atom, [H]", "enthalpy_of_homolysis_ev": 4.107}
{"bond": "C-H", "radicals_formed": "FC(F)(F)OC1(C(F)(F)F)CCC2S[CH]OC21 + hydrogen atom, [H]", "enthalpy_of_homolysis_ev": 4.007}
{"bond": "C-H", "radicals_formed": "FC(F)(F)OC1(C(F)(F)F)CCC2SCO[C]21 + hydrogen atom, [H]", "enthalpy_of_homolysis_ev": 4.072}